Bond strengths of NC(=O)CCCc1ccccc1 (calculated, gas phase, 298.15 K, machine-learned potential, ±2 kJ/mol)

| bond | radicals formed | bond dissociation enthalpy (kJ/mol) |
| --- | --- | --- |
| C-N | amino radical ([NH2]) + O=[C]CCCc1ccccc1 | 414 |
| C-C | N[C]=O + [CH2]CCc1ccccc1 | 370 |
| C-C | [CH2]C(N)=O + [CH2]Cc1ccccc1 | 368 |
| C-C | [CH2]CC(N)=O + benzyl radical ([CH2]c1ccccc1) | 329 |
| C-C | [CH2]CCC(N)=O + phenyl radical ([c]1ccccc1) | 435 |
| N-H | [NH]C(=O)CCCc1ccccc1 + hydrogen atom ([H]) | 470 |
| C-H | NC(=O)[CH]CCc1ccccc1 + hydrogen atom ([H]) | 397 |
| C-H | NC(=O)C[CH]Cc1ccccc1 + hydrogen atom ([H]) | 414 |
| C-H | NC(=O)CC[CH]c1ccccc1 + hydrogen atom ([H]) | 371 |
| C-H | NC(=O)CCCc1[c]cccc1 + hydrogen atom ([H]) | 471 |
| C-H | NC(=O)CCCc1c[c]ccc1 + hydrogen atom ([H]) | 470 |
| C-H | NC(=O)CCCc1cc[c]cc1 + hydrogen atom ([H]) | 472 |